Computed positions (Å), relaxed molecules. Atoms in the order of the SMILES, hydrogens last

FC(F)[C@@H](F)c1ccccc1

atom x y z
F1 -0.056 -3.633 0.928
C2 0.129 -2.295 0.979
F3 1.462 -2.072 1.065
C4 -0.395 -1.656 -0.295
F5 -1.744 -1.954 -0.348
C6 -0.181 -0.172 -0.308
C7 -1.125 0.678 0.265
C8 -0.900 2.049 0.289
C9 0.269 2.575 -0.251
C10 1.211 1.727 -0.823
C11 0.985 0.357 -0.854
H12 -0.358 -1.908 1.874
H13 0.096 -2.138 -1.142
H14 -2.037 0.267 0.672
H15 -1.636 2.707 0.727
H16 0.443 3.641 -0.231
H17 2.119 2.132 -1.249
H18 1.716 -0.304 -1.300

Fc1ccc(CO/C=C\OC(F)(F)F)cc1

atom x y z
F1 0.320 -3.623 -2.035
C2 0.462 -2.341 -1.658
C3 1.383 -2.033 -0.676
C4 1.512 -0.704 -0.286
C5 0.739 0.292 -0.876
C6 0.928 1.728 -0.469
O7 -0.280 2.490 -0.536
C8 -1.263 2.253 0.355
C9 -1.324 1.496 1.450
O10 -0.252 0.762 1.952
C11 -0.585 -0.436 2.472
F12 -1.188 -1.228 1.591
F13 0.526 -1.020 2.883
F14 -1.408 -0.317 3.518
C15 -0.177 -0.054 -1.867
C16 -0.326 -1.378 -2.263
H17 1.968 -2.818 -0.220
H18 2.209 -0.447 0.500
H19 1.589 2.239 -1.168
H20 1.362 1.789 0.528
H21 -2.147 2.826 0.119
H22 -2.226 1.476 2.039
H23 -0.784 0.714 -2.324
H24 -1.035 -1.667 -3.023

O=C(O)/C=C\C=C\C(F)F

atom x y z
O1 2.446 -0.368 0.175
C2 2.349 0.778 0.539
O3 3.421 1.507 0.915
C4 1.116 1.582 0.643
C5 -0.118 1.138 0.348
C6 -0.481 -0.187 -0.120
C7 -1.753 -0.508 -0.379
C8 -2.138 -1.860 -0.859
F9 -3.031 -2.424 -0.001
F10 -2.766 -1.768 -2.062
H11 4.186 0.925 0.821
H12 1.252 2.597 0.985
H13 -0.937 1.836 0.470
H14 0.310 -0.911 -0.255
H15 -2.565 0.199 -0.253
H16 -1.292 -2.538 -0.966

CSC=C=CC(F)(F)F

atom x y z
C1 -1.816 0.448 -1.316
S2 -0.593 1.505 -2.096
C3 0.856 0.958 -1.284
C4 0.923 0.008 -0.389
C5 0.974 -0.923 0.526
C6 0.790 -0.623 1.980
F7 0.575 0.669 2.216
F8 -0.255 -1.303 2.477
F9 1.862 -0.994 2.690
H10 -1.846 0.624 -0.244
H11 -2.773 0.710 -1.757
H12 -1.599 -0.600 -1.513
H13 1.751 1.488 -1.582
H14 1.152 -1.966 0.292

OCC/C=C\CCl

atom x y z
O1 1.393 1.130 0.880
C2 0.066 1.590 1.034
C3 -0.959 0.486 0.780
C4 -0.993 0.097 -0.667
C5 -0.296 -0.879 -1.258
C6 0.646 -1.807 -0.574
Cl7 2.319 -1.507 -1.169
H8 1.523 0.845 -0.029
H9 -0.013 1.933 2.063
H10 -0.134 2.444 0.378
H11 -0.712 -0.360 1.421
H12 -1.945 0.845 1.079
H13 -1.621 0.709 -1.306
H14 -0.389 -1.017 -2.327
H15 0.677 -1.664 0.500
H16 0.436 -2.847 -0.806

CC#C[C@@H]1CC[C@H]([N+](=O)[O-])C1=O

atom x y z
C1 -3.355 1.285 0.570
C2 -2.179 0.801 -0.146
C3 -1.208 0.412 -0.743
C4 0.011 -0.067 -1.393
C5 0.318 -1.526 -1.023
C6 0.961 -1.425 0.366
C7 1.905 -0.247 0.211
N8 2.201 0.486 1.473
O9 3.368 0.759 1.701
O10 1.249 0.780 2.181
C11 1.197 0.698 -0.784
O12 1.543 1.815 -1.033
H13 -3.795 2.135 0.053
H14 -3.082 1.600 1.575
H15 -4.108 0.503 0.648
H16 -0.027 0.117 -2.465
H17 -0.574 -2.146 -1.023
H18 1.027 -1.942 -1.740
H19 1.472 -2.335 0.668
H20 0.205 -1.175 1.108
H21 2.872 -0.525 -0.204

C=C(CCl)CO/C=C\C(C)(C)C

atom x y z
C1 1.852 -1.442 -1.428
C2 2.266 -0.221 -1.765
C3 3.529 -0.015 -2.534
Cl4 4.771 0.828 -1.540
C5 1.500 1.029 -1.429
O6 0.356 0.792 -0.636
C7 0.624 0.592 0.689
C8 -0.311 0.233 1.570
C9 -1.775 -0.029 1.289
C10 -1.937 -1.148 0.257
C11 -2.449 -0.455 2.592
C12 -2.450 1.245 0.771
H13 0.931 -1.590 -0.887
H14 2.437 -2.313 -1.689
H15 3.964 -0.961 -2.838
H16 3.377 0.616 -3.407
H17 2.163 1.744 -0.932
H18 1.142 1.496 -2.348
H19 1.654 0.755 0.983
H20 0.035 0.134 2.591
H21 -1.485 -0.869 -0.694
H22 -2.996 -1.350 0.088
H23 -1.468 -2.067 0.609
H24 -1.995 -1.367 2.984
H25 -2.359 0.324 3.349
H26 -3.510 -0.648 2.427
H27 -2.371 2.047 1.504
H28 -3.508 1.058 0.580
H29 -1.986 1.579 -0.155

N[C@@H]1C=CCC[C@H]1c1ccc(C(F)(F)F)cc1

atom x y z
N1 1.394 1.697 1.654
C2 1.626 0.326 1.210
C3 3.099 0.038 1.292
C4 3.765 -0.703 0.404
C5 3.109 -1.376 -0.765
C6 1.591 -1.371 -0.638
C7 1.093 0.007 -0.198
C8 -0.407 0.122 -0.264
C9 -1.224 -0.728 0.487
C10 -2.607 -0.624 0.430
C11 -3.193 0.340 -0.384
C12 -4.686 0.421 -0.486
F13 -5.288 0.055 0.652
F14 -5.160 -0.385 -1.449
F15 -5.103 1.657 -0.779
C16 -2.400 1.194 -1.137
C17 -1.015 1.082 -1.071
H18 0.409 1.925 1.594
H19 1.885 2.343 1.045
H20 1.104 -0.321 1.924
H21 3.617 0.491 2.127
H22 4.834 -0.834 0.522
H23 3.408 -0.870 -1.689
H24 3.477 -2.401 -0.853
H25 1.124 -1.655 -1.582
H26 1.286 -2.113 0.106
H27 1.520 0.755 -0.876
H28 -0.778 -1.479 1.124
H29 -3.228 -1.284 1.019
H30 -2.857 1.945 -1.764
H31 -0.397 1.751 -1.656